Calculated geometry (gas phase, Å, at the energy minimum)

COC/N=C\C=C\C(F)F, C6H9F2NO:

Rotational constants (GHz): 4.150, 0.412, 0.388

19
C6H9F2NO
C 1.962 1.860 2.587
O 2.390 1.372 1.331
C 1.416 0.589 0.712
N 0.254 1.385 0.361
C -0.669 0.856 -0.339
C -0.720 -0.516 -0.854
C -1.766 -0.943 -1.566
C -1.883 -2.326 -2.112
F -2.122 -2.265 -3.450
F -0.735 -3.024 -1.936
H 1.080 2.492 2.482
H 2.783 2.440 2.997
H 1.732 1.031 3.264
H 1.106 -0.227 1.380
H 1.892 0.170 -0.175
H -1.523 1.485 -0.586
H 0.100 -1.191 -0.654
H -2.602 -0.289 -1.781
H -2.694 -2.899 -1.661

O=C(Br)C(=O)c1ccccc1, C8H5BrO2:

Rotational constants (GHz): 2.012, 0.396, 0.366

16
C8H5BrO2
O 2.186 2.420 0.305
C 1.726 1.869 1.246
Br 2.693 1.656 2.911
C 0.297 1.310 1.331
O -0.427 1.751 2.190
C -0.103 0.302 0.327
C 0.796 -0.208 -0.610
C 0.373 -1.174 -1.515
C -0.941 -1.626 -1.486
C -1.839 -1.119 -0.548
C -1.422 -0.159 0.359
H 1.816 0.148 -0.644
H 1.067 -1.569 -2.243
H -1.267 -2.374 -2.194
H -2.859 -1.474 -0.528
H -2.097 0.247 1.098

CC(C)[C@H]1C[C@@H](Oc2cnnc(S)n2)CO1, C10H15N3O2S:

Rotational constants (GHz): 1.229, 0.193, 0.179

31
C10H15N3O2S
C -0.304 3.777 -1.125
C -0.747 2.894 0.036
C -2.055 3.395 0.632
C -0.883 1.457 -0.425
C 0.403 0.807 -0.946
C 0.245 -0.666 -0.574
O 1.384 -1.029 0.239
C 1.539 -2.321 0.501
C 2.662 -2.700 1.271
N 2.883 -3.960 1.564
N 2.026 -4.898 1.121
C 0.992 -4.484 0.407
S -0.139 -5.686 -0.178
N 0.687 -3.216 0.065
C -1.056 -0.695 0.229
O -1.261 0.632 0.672
H 0.662 3.473 -1.527
H -0.224 4.815 -0.805
H -1.036 3.736 -1.935
H 0.026 2.906 0.811
H -1.950 4.422 0.981
H -2.845 3.378 -0.123
H -2.370 2.774 1.466
H -1.667 1.400 -1.196
H 1.264 1.212 -0.414
H 0.552 0.952 -2.013
H 0.214 -1.339 -1.426
H 3.364 -1.967 1.639
H 0.523 -6.703 0.385
H -1.015 -1.353 1.091
H -1.876 -1.012 -0.426